# Calculated enthalpies of homolysis (gas phase, 298.15 K, ±0.5 kcal/mol)

## C#CC1CCCC(C(=O)OC)C1

{"bond": "C-H", "radicals_formed": "C#C[C]1CCCC(C(=O)OC)C1 + hydrogen atom, [H]", "enthalpy_of_homolysis_kcal_per_mol": 87.3}
{"bond": "C-O", "radicals_formed": "C#CC1CCCC(C([O])=O)C1 + methyl radical, [CH3]", "enthalpy_of_homolysis_kcal_per_mol": 87.5}
{"bond": "C-H", "radicals_formed": "C#CC1CCC[C](C(=O)OC)C1 + hydrogen atom, [H]", "enthalpy_of_homolysis_kcal_per_mol": 91.2}
{"bond": "C-C", "radicals_formed": "C#CC1C[CH]CCC1 + CO[C]=O", "enthalpy_of_homolysis_kcal_per_mol": 92.6}
{"bond": "C-H", "radicals_formed": "C#CC1C[CH]CC(C(=O)OC)C1 + hydrogen atom, [H]", "enthalpy_of_homolysis_kcal_per_mol": 99.4}
{"bond": "C-H", "radicals_formed": "C#CC1CCCC(C(=O)O[CH2])C1 + hydrogen atom, [H]", "enthalpy_of_homolysis_kcal_per_mol": 99.4}
{"bond": "C-H", "radicals_formed": "C#CC1CC[CH]C(C(=O)OC)C1 + hydrogen atom, [H]", "enthalpy_of_homolysis_kcal_per_mol": 100.1}
{"bond": "C-O", "radicals_formed": "C#CC1CCCC([C]=O)C1 + methoxy radical, C[O]", "enthalpy_of_homolysis_kcal_per_mol": 100.1}
{"bond": "C-H", "radicals_formed": "C#CC1[CH]CCC(C(=O)OC)C1 + hydrogen atom, [H]", "enthalpy_of_homolysis_kcal_per_mol": 100.5}
{"bond": "C-H", "radicals_formed": "C#CC1[CH]C(C(=O)OC)CCC1 + hydrogen atom, [H]", "enthalpy_of_homolysis_kcal_per_mol": 100.9}
{"bond": "C-C", "radicals_formed": "[C]#C + COC(=O)C1C[CH]CCC1", "enthalpy_of_homolysis_kcal_per_mol": 124.4}
{"bond": "C-H", "radicals_formed": "[C]#CC1CCCC(C(=O)OC)C1 + hydrogen atom, [H]", "enthalpy_of_homolysis_kcal_per_mol": 132.9}

## CONC(Cl)C(=O)O

{"bond": "N-O", "radicals_formed": "methoxy radical, C[O] + [NH]C(Cl)C(=O)O", "enthalpy_of_homolysis_kcal_per_mol": 57.4}
{"bond": "C-O", "radicals_formed": "methyl radical, [CH3] + [O]NC(Cl)C(=O)O", "enthalpy_of_homolysis_kcal_per_mol": 57.6}
{"bond": "C-N", "radicals_formed": "CO[NH] + O=C(O)[CH]Cl", "enthalpy_of_homolysis_kcal_per_mol": 62.1}
{"bond": "C-Cl", "radicals_formed": "CON[CH]C(=O)O + chlorine atom, [Cl]", "enthalpy_of_homolysis_kcal_per_mol": 66.6}
{"bond": "C-C", "radicals_formed": "CON[CH]Cl + O=[C]O", "enthalpy_of_homolysis_kcal_per_mol": 84.1}
{"bond": "N-H", "radicals_formed": "CO[N]C(Cl)C(=O)O + hydrogen atom, [H]", "enthalpy_of_homolysis_kcal_per_mol": 84.2}
{"bond": "C-H", "radicals_formed": "CON[C](Cl)C(=O)O + hydrogen atom, [H]", "enthalpy_of_homolysis_kcal_per_mol": 85.3}
{"bond": "C-H", "radicals_formed": "[CH2]ONC(Cl)C(=O)O + hydrogen atom, [H]", "enthalpy_of_homolysis_kcal_per_mol": 97.6}
{"bond": "C-O", "radicals_formed": "CONC(Cl)[C]=O + hydroxyl radical, [OH]", "enthalpy_of_homolysis_kcal_per_mol": 109.2}
{"bond": "O-H", "radicals_formed": "CONC(Cl)C([O])=O + hydrogen atom, [H]", "enthalpy_of_homolysis_kcal_per_mol": 110.5}

## CC(=O)OC1CC(F)CO1

{"bond": "C-O", "radicals_formed": "CC([O])=O + FC1C[CH]OC1", "enthalpy_of_homolysis_kcal_per_mol": 90.0}
{"bond": "C-C", "radicals_formed": "methyl radical, [CH3] + O=[C]OC1CC(F)CO1", "enthalpy_of_homolysis_kcal_per_mol": 93.7}
{"bond": "C-H", "radicals_formed": "CC(=O)OC1CC(F)[CH]O1 + hydrogen atom, [H]", "enthalpy_of_homolysis_kcal_per_mol": 94.8}
{"bond": "C-O", "radicals_formed": "acetyl radical, C[C]=O + [O]C1CC(F)CO1", "enthalpy_of_homolysis_kcal_per_mol": 97.6}
{"bond": "C-H", "radicals_formed": "[CH2]C(=O)OC1CC(F)CO1 + hydrogen atom, [H]", "enthalpy_of_homolysis_kcal_per_mol": 98.6}
{"bond": "C-H", "radicals_formed": "CC(=O)O[C]1CC(F)CO1 + hydrogen atom, [H]", "enthalpy_of_homolysis_kcal_per_mol": 99.0}
{"bond": "C-H", "radicals_formed": "CC(=O)OC1[CH]C(F)CO1 + hydrogen atom, [H]", "enthalpy_of_homolysis_kcal_per_mol": 100.4}
{"bond": "C-H", "radicals_formed": "CC(=O)OC1C[C](F)CO1 + hydrogen atom, [H]", "enthalpy_of_homolysis_kcal_per_mol": 100.7}
{"bond": "C-F", "radicals_formed": "CC(=O)OC1C[CH]CO1 + fluorine atom, [F]", "enthalpy_of_homolysis_kcal_per_mol": 112.2}

## COCc1cccc(P(C)(C)=O)c1

{"bond": "C-O", "radicals_formed": "methoxy radical, C[O] + [CH2]c1cccc(P(C)(C)=O)c1", "enthalpy_of_homolysis_kcal_per_mol": 73.1}
{"bond": "C-H", "radicals_formed": "CO[CH]c1cccc(P(C)(C)=O)c1 + hydrogen atom, [H]", "enthalpy_of_homolysis_kcal_per_mol": 82.7}
{"bond": "C-O", "radicals_formed": "methyl radical, [CH3] + CP(C)(=O)c1cccc(C[O])c1", "enthalpy_of_homolysis_kcal_per_mol": 83.7}
{"bond": "C-P", "radicals_formed": "COCc1cccc([P](C)=O)c1 + methyl radical, [CH3]", "enthalpy_of_homolysis_kcal_per_mol": 85.4}
{"bond": "C-H", "radicals_formed": "[CH2]OCc1cccc(P(C)(C)=O)c1 + hydrogen atom, [H]", "enthalpy_of_homolysis_kcal_per_mol": 96.6}
{"bond": "C-P", "radicals_formed": "COCc1c[c]ccc1 + C[P](C)=O", "enthalpy_of_homolysis_kcal_per_mol": 97.3}
{"bond": "C-C", "radicals_formed": "[CH2]OC + CP(C)(=O)c1c[c]ccc1", "enthalpy_of_homolysis_kcal_per_mol": 99.3}
{"bond": "C-H", "radicals_formed": "[CH2]P(C)(=O)c1cccc(COC)c1 + hydrogen atom, [H]", "enthalpy_of_homolysis_kcal_per_mol": 103.1}
{"bond": "C-H", "radicals_formed": "COCc1[c]c(P(C)(C)=O)ccc1 + hydrogen atom, [H]", "enthalpy_of_homolysis_kcal_per_mol": 111.7}
{"bond": "C-H", "radicals_formed": "COCc1cc[c]c(P(C)(C)=O)c1 + hydrogen atom, [H]", "enthalpy_of_homolysis_kcal_per_mol": 111.7}
{"bond": "C-H", "radicals_formed": "COCc1[c]ccc(P(C)(C)=O)c1 + hydrogen atom, [H]", "enthalpy_of_homolysis_kcal_per_mol": 112.5}
{"bond": "C-H", "radicals_formed": "COCc1c[c]cc(P(C)(C)=O)c1 + hydrogen atom, [H]", "enthalpy_of_homolysis_kcal_per_mol": 112.6}

## CCC#CCC

{"bond": "C-C", "radicals_formed": "methyl radical, [CH3] + [CH2]C#CCC", "enthalpy_of_homolysis_kcal_per_mol": 78.2}
{"bond": "C-H", "radicals_formed": "C[CH]C#CCC + hydrogen atom, [H]", "enthalpy_of_homolysis_kcal_per_mol": 88.3}
{"bond": "C-H", "radicals_formed": "[CH2]CC#CCC + hydrogen atom, [H]", "enthalpy_of_homolysis_kcal_per_mol": 102.2}
{"bond": "C-C", "radicals_formed": "ethyl radical, [CH2]C + [C]#CCC", "enthalpy_of_homolysis_kcal_per_mol": 123.6}

## C#Cc1ccc2c(Br)c[nH]c2c1

{"bond": "C-Br", "radicals_formed": "C#Cc1ccc2[c]c[nH]c2c1 + bromine atom, [Br]", "enthalpy_of_homolysis_kcal_per_mol": 87.7}
{"bond": "N-H", "radicals_formed": "C#Cc1ccc2c(c1)[N]C=C2Br + hydrogen atom, [H]", "enthalpy_of_homolysis_kcal_per_mol": 89.0}
{"bond": "C-H", "radicals_formed": "C#Cc1c[c]c2c(Br)c[nH]c2c1 + hydrogen atom, [H]", "enthalpy_of_homolysis_kcal_per_mol": 114.4}
{"bond": "C-H", "radicals_formed": "C#Cc1[c]cc2c(Br)c[nH]c2c1 + hydrogen atom, [H]", "enthalpy_of_homolysis_kcal_per_mol": 114.5}
{"bond": "C-H", "radicals_formed": "C#Cc1[c]c2[nH]cc(Br)c2cc1 + hydrogen atom, [H]", "enthalpy_of_homolysis_kcal_per_mol": 114.9}
{"bond": "C-H", "radicals_formed": "C#Cc1ccc2c(Br)[c][nH]c2c1 + hydrogen atom, [H]", "enthalpy_of_homolysis_kcal_per_mol": 120.9}
{"bond": "C-H", "radicals_formed": "[C]#Cc1ccc2c(Br)c[nH]c2c1 + hydrogen atom, [H]", "enthalpy_of_homolysis_kcal_per_mol": 128.7}
{"bond": "C-C", "radicals_formed": "[C]#C + Brc1c[nH]c2c[c]ccc12", "enthalpy_of_homolysis_kcal_per_mol": 140.3}

## OCc1c[nH]c2cc(C(F)(F)F)ccc12

{"bond": "C-O", "radicals_formed": "hydroxyl radical, [OH] + [CH2]c1c[nH]c2cc(C(F)(F)F)ccc12", "enthalpy_of_homolysis_kcal_per_mol": 81.7}
{"bond": "C-H", "radicals_formed": "O[CH]c1c[nH]c2cc(C(F)(F)F)ccc12 + hydrogen atom, [H]", "enthalpy_of_homolysis_kcal_per_mol": 85.1}
{"bond": "N-H", "radicals_formed": "OCC1=C[N]c2cc(C(F)(F)F)ccc21 + hydrogen atom, [H]", "enthalpy_of_homolysis_kcal_per_mol": 93.5}
{"bond": "O-H", "radicals_formed": "[O]Cc1c[nH]c2cc(C(F)(F)F)ccc12 + hydrogen atom, [H]", "enthalpy_of_homolysis_kcal_per_mol": 105.8}
{"bond": "C-C", "radicals_formed": "[CH2]O + FC(F)(F)c1ccc2[c]c[nH]c2c1", "enthalpy_of_homolysis_kcal_per_mol": 107.2}
{"bond": "C-C", "radicals_formed": "OCc1c[nH]c2c[c]ccc12 + F[C](F)F", "enthalpy_of_homolysis_kcal_per_mol": 111.7}
{"bond": "C-H", "radicals_formed": "OCc1c[nH]c2cc(C(F)(F)F)c[c]c12 + hydrogen atom, [H]", "enthalpy_of_homolysis_kcal_per_mol": 114.3}
{"bond": "C-H", "radicals_formed": "OCc1c[nH]c2cc(C(F)(F)F)[c]cc12 + hydrogen atom, [H]", "enthalpy_of_homolysis_kcal_per_mol": 114.4}
{"bond": "C-H", "radicals_formed": "OCc1c[nH]c2[c]c(C(F)(F)F)ccc12 + hydrogen atom, [H]", "enthalpy_of_homolysis_kcal_per_mol": 115.0}
{"bond": "C-H", "radicals_formed": "OCc1[c][nH]c2cc(C(F)(F)F)ccc12 + hydrogen atom, [H]", "enthalpy_of_homolysis_kcal_per_mol": 119.4}
{"bond": "C-F", "radicals_formed": "OCc1c[nH]c2cc([C](F)F)ccc12 + fluorine atom, [F]", "enthalpy_of_homolysis_kcal_per_mol": 119.7}